Computed electron affinities of radicals (isolated molecules, 298.15 K, ±0.02 eV)

| radical | anion | electron affinity (eV) |
| --- | --- | --- |
| [CH2]C(=O)NC1CC(=O)N(C(C)C)C1 | [CH2-]C(=O)NC1CC(=O)N(C(C)C)C1 | 1.901 |
| CC(=O)[N]C1CC(=O)N(C(C)C)C1 | CC(=O)[N-]C1CC(=O)N(C(C)C)C1 | 3.126 |
| CC(=O)NC1[CH]C(=O)N(C(C)C)C1 | CC(=O)NC1[CH-]C(=O)N(C(C)C)C1 | 2.036 |
| CC(C)(C)c1ccc(C[O])s1 | CC(C)(C)c1ccc(C[O-])s1 | 2.213 |
| [O]C(=O)COc1cccc(CO)c1 | O=C([O-])COc1cccc(CO)c1 | 3.989 |
| O=C(O)[CH]Oc1cccc(CO)c1 | O=C(O)[CH-]Oc1cccc(CO)c1 | 1.953 |
| [O]Cc1cccc(OCC(=O)O)c1 | O=C(O)COc1cccc(C[O-])c1 | 2.518 |
| Cc1cc(S([NH])(=O)=O)nc(O)c1OC(F)(F)F | Cc1cc(S([NH-])(=O)=O)nc(O)c1OC(F)(F)F | 3.727 |
| Cc1cc(S(N)(=O)=O)nc([O])c1OC(F)(F)F | Cc1cc(S(N)(=O)=O)nc([O-])c1OC(F)(F)F | 3.886 |